Enthalpies of isomers, computed (gas phase, 298.15 K)

**C7H7BrN2 (±0.5 kcal/mol)**

isomer	ΔH relative to the lowest isomer listed (kcal/mol)
Br[C@H]1CCc2cncnc21	0.0
N=C(CBr)c1ccncc1	11.0
C=C(C)c1nccc(Br)n1	11.5
Brc1ncc(C2CC2)cn1	26.0
Brc1cnc(C2CC2)cn1	27.9
Brc1ccc(C2CC2)nn1	44.7

**C3H7OP (±0.15 kcal/mol)**

isomer	ΔH relative to the lowest isomer listed (kcal/mol)
OC/C=C/P	0.0
OC/C=C\P	0.7

**C21H26ClN (±0.3 kcal/mol)**

isomer	ΔH relative to the lowest isomer listed (kcal/mol)
CC[C@H]1Cc2cccc(NC)c2[C@H](CCc2cccc(Cl)c2)C1	0.0
CC[C@H]1Cc2cccc(NC)c2[C@@H](CCc2cccc(Cl)c2)C1	2.0